**Conformers, calculated (isolated molecules, atoms numbered as in the SMILES, hydrogens last, ±0.4 kJ/mol)**

C#CC(F)(F)[C@@H](Br)O[C@]1(N)CS1

{"conformer": "1", "shape": "C2-C3-C6-Br7 -65°; C3-C6-O8-C9 152°; C6-O8-C9-N10 -52°; O8-C9-N10-H15 163°", "relative_energy_kj_per_mol": 0.00}
{"conformer": "2", "shape": "C2-C3-C6-Br7 178°; C3-C6-O8-C9 150°; C6-O8-C9-N10 -53°; O8-C9-N10-H15 163°", "relative_energy_kj_per_mol": 2.74}
{"conformer": "3", "shape": "C2-C3-C6-Br7 59°; C3-C6-O8-C9 143°; C6-O8-C9-N10 -56°; O8-C9-N10-H15 -69°", "relative_energy_kj_per_mol": 2.80}
{"conformer": "4", "shape": "C2-C3-C6-Br7 177°; C3-C6-O8-C9 144°; C6-O8-C9-N10 -61°; O8-C9-N10-H15 -35°", "relative_energy_kj_per_mol": 9.06}
{"conformer": "5", "shape": "C2-C3-C6-Br7 59°; C3-C6-O8-C9 119°; C6-O8-C9-N10 -97°; O8-C9-N10-H15 175°", "relative_energy_kj_per_mol": 11.35}

C#CC(F)(F)[C@@H]1C[C@@H](C#N)S[C@@]1(F)C[C@@H](Cn1cccn1)[N+](=O)[O-]

{"conformer": "1", "shape": "C2-C3-C6-C7 50°; S11-C12-C14-C15 53°; C12-C14-C15-C16 145°; C14-C15-C16-N17 -64°; C15-C16-N17-C18 132°", "relative_energy_kj_per_mol": 0.00}
{"conformer": "2", "shape": "C2-C3-C6-C7 55°; S11-C12-C14-C15 -51°; C12-C14-C15-C16 176°; C14-C15-C16-N17 -180°; C15-C16-N17-C18 -98°", "relative_energy_kj_per_mol": 1.28}
{"conformer": "3", "shape": "C2-C3-C6-C7 -69°; S11-C12-C14-C15 81°; C12-C14-C15-C16 175°; C14-C15-C16-N17 -178°; C15-C16-N17-C18 -101°", "relative_energy_kj_per_mol": 2.63}
{"conformer": "4", "shape": "C2-C3-C6-C7 57°; S11-C12-C14-C15 -60°; C12-C14-C15-C16 160°; C14-C15-C16-N17 51°; C15-C16-N17-C18 88°", "relative_energy_kj_per_mol": 4.28}
{"conformer": "5", "shape": "C2-C3-C6-C7 55°; S11-C12-C14-C15 -54°; C12-C14-C15-C16 -53°; C14-C15-C16-N17 -60°; C15-C16-N17-C18 129°", "relative_energy_kj_per_mol": 8.46}

C#CC(F)(F)[C@@H]1C[C@@H](C#N)S[C@@]1(F)C[C@H](Cn1cccn1)[N+](=O)[O-]

{"conformer": "1", "shape": "C2-C3-C6-C7 177°; S11-C12-C14-C15 66°; C12-C14-C15-C16 -142°; C14-C15-C16-N17 -180°; C15-C16-N17-C18 105°", "relative_energy_kj_per_mol": 0.00}
{"conformer": "2", "shape": "C2-C3-C6-C7 176°; S11-C12-C14-C15 85°; C12-C14-C15-C16 -66°; C14-C15-C16-N17 179°; C15-C16-N17-C18 112°", "relative_energy_kj_per_mol": 2.10}
{"conformer": "3", "shape": "C2-C3-C6-C7 57°; S11-C12-C14-C15 72°; C12-C14-C15-C16 -83°; C14-C15-C16-N17 -57°; C15-C16-N17-C18 -90°", "relative_energy_kj_per_mol": 3.77}
{"conformer": "4", "shape": "C2-C3-C6-C7 51°; S11-C12-C14-C15 85°; C12-C14-C15-C16 -64°; C14-C15-C16-N17 178°; C15-C16-N17-C18 107°", "relative_energy_kj_per_mol": 5.23}
{"conformer": "5", "shape": "C2-C3-C6-C7 55°; S11-C12-C14-C15 -60°; C12-C14-C15-C16 -158°; C14-C15-C16-N17 63°; C15-C16-N17-C18 -112°", "relative_energy_kj_per_mol": 5.30}

C#CC(F)(F)[C@@H]1C[C@@H](C#N)S[C@]1(F)C[C@@H](Cn1cccn1)[N+](=O)[O-]

{"conformer": "1", "shape": "C2-C3-C6-C7 180°; S11-C12-C14-C15 50°; C12-C14-C15-C16 68°; C14-C15-C16-N17 179°; C15-C16-N17-C18 -105°", "relative_energy_kj_per_mol": 0.00}
{"conformer": "2", "shape": "C2-C3-C6-C7 -65°; S11-C12-C14-C15 48°; C12-C14-C15-C16 65°; C14-C15-C16-N17 180°; C15-C16-N17-C18 -108°", "relative_energy_kj_per_mol": 1.18}
{"conformer": "3", "shape": "C2-C3-C6-C7 50°; S11-C12-C14-C15 48°; C12-C14-C15-C16 147°; C14-C15-C16-N17 51°; C15-C16-N17-C18 86°", "relative_energy_kj_per_mol": 1.24}
{"conformer": "4", "shape": "C2-C3-C6-C7 51°; S11-C12-C14-C15 50°; C12-C14-C15-C16 145°; C14-C15-C16-N17 55°; C15-C16-N17-C18 89°", "relative_energy_kj_per_mol": 1.28}
{"conformer": "5", "shape": "C2-C3-C6-C7 -167°; S11-C12-C14-C15 62°; C12-C14-C15-C16 159°; C14-C15-C16-N17 -67°; C15-C16-N17-C18 -82°", "relative_energy_kj_per_mol": 3.38}

C#CC(F)(F)[C@@H]1C[C@@H](C#N)S[C@]1(F)C[C@H](Cn1cccn1)[N+](=O)[O-]

{"conformer": "1", "shape": "C2-C3-C6-C7 69°; S11-C12-C14-C15 56°; C12-C14-C15-C16 -173°; C14-C15-C16-N17 179°; C15-C16-N17-C18 96°", "relative_energy_kj_per_mol": 0.00}
{"conformer": "2", "shape": "C2-C3-C6-C7 69°; S11-C12-C14-C15 64°; C12-C14-C15-C16 -155°; C14-C15-C16-N17 -47°; C15-C16-N17-C18 -84°", "relative_energy_kj_per_mol": 0.54}
{"conformer": "3", "shape": "C2-C3-C6-C7 -52°; S11-C12-C14-C15 65°; C12-C14-C15-C16 -156°; C14-C15-C16-N17 -49°; C15-C16-N17-C18 -85°", "relative_energy_kj_per_mol": 1.65}
{"conformer": "4", "shape": "C2-C3-C6-C7 -66°; S11-C12-C14-C15 51°; C12-C14-C15-C16 -176°; C14-C15-C16-N17 178°; C15-C16-N17-C18 100°", "relative_energy_kj_per_mol": 1.98}
{"conformer": "5", "shape": "C2-C3-C6-C7 73°; S11-C12-C14-C15 55°; C12-C14-C15-C16 49°; C14-C15-C16-N17 164°; C15-C16-N17-C18 117°", "relative_energy_kj_per_mol": 2.17}

C#CC(F)(F)[C@@H]1ONC[C@]1(Cl)NN

{"conformer": "1", "shape": "C2-C3-C6-O7 61°; C9-C10-N12-N13 56°; C10-N12-N13-H20 -158°", "relative_energy_kj_per_mol": 0.00}
{"conformer": "2", "shape": "C2-C3-C6-O7 178°; C9-C10-N12-N13 64°; C10-N12-N13-H20 -161°", "relative_energy_kj_per_mol": 4.85}
{"conformer": "3", "shape": "C2-C3-C6-O7 -55°; C9-C10-N12-N13 63°; C10-N12-N13-H20 37°", "relative_energy_kj_per_mol": 4.90}
{"conformer": "4", "shape": "C2-C3-C6-O7 -172°; C9-C10-N12-N13 168°; C10-N12-N13-H20 83°", "relative_energy_kj_per_mol": 10.28}
{"conformer": "5", "shape": "C2-C3-C6-O7 -54°; C9-C10-N12-N13 177°; C10-N12-N13-H20 -92°", "relative_energy_kj_per_mol": 12.77}